Computed enthalpies of isomers (isolated molecules, 298.15 K, from a machine-learned potential, ±0.4 kcal/mol)

**C15H18N4OS**

{"isomer": "Cc1cccc(/N=C\\c2ncsn2)c1C(C)(C)CC(N)=O", "relative_enthalpy_kcal_per_mol": 4.3}
{"isomer": "Cc1cccc(/N=C/c2ncsn2)c1C(C)(C)CC(N)=O", "relative_enthalpy_kcal_per_mol": 0.0}

**C7H5F3N2O**

{"isomer": "CC#Cc1cc(OC(F)(F)F)[nH]n1", "relative_enthalpy_kcal_per_mol": 42.1}
{"isomer": "C=Cc1ccnc(OC(F)(F)F)n1", "relative_enthalpy_kcal_per_mol": 0.0}